Conformers of C#CCCC(Br)(OC)OC, calculated (isolated molecules, atoms numbered as in the SMILES, hydrogens last, from a machine-learned potential, ±0.004 eV)

conformer: shape | relative energy (eV)
1: C2-C3-C4-C5 176°; C3-C4-C5-Br6 -179°; C4-C5-O7-C8 -174°; C4-C5-O9-C10 -52° | 0.000
2: C2-C3-C4-C5 -180°; C3-C4-C5-Br6 69°; C4-C5-O7-C8 -50°; C4-C5-O9-C10 -173° | 0.002
3: C2-C3-C4-C5 -79°; C3-C4-C5-Br6 -177°; C4-C5-O7-C8 175°; C4-C5-O9-C10 58° | 0.032
4: C2-C3-C4-C5 84°; C3-C4-C5-Br6 71°; C4-C5-O7-C8 -49°; C4-C5-O9-C10 -174° | 0.091
5: C2-C3-C4-C5 -175°; C3-C4-C5-Br6 -65°; C4-C5-O7-C8 62°; C4-C5-O9-C10 180° | 0.129